**Isomers, computed (gas phase, 298.15 K)**

C15H25N3OS2 (±0.9 kcal/mol)

| isomer | ΔH relative to the lowest isomer listed (kcal/mol) |
| --- | --- |
| CNc1c(S)[nH]c2c1C[C@@H](N(C)C)C[C@@H](O[C@H]1CS1)CC2 | 27.2 |
| C[C@@H]([C@H]1CCCS1)[C@@]1(C)CC[C@@H](O)N[C@@H]2SCN[C@@]21C#N | 0.5 |
| O=C(N[C@@H]1CC[C@@H]2SCNCC[C@@]23N[C@@H]13)C1CCSCC1 | 0.0 |

C13H20O4S2 (±0.3 kcal/mol)

| isomer | ΔH relative to the lowest isomer listed (kcal/mol) |
| --- | --- |
| O=S(=O)(/C=C\C1(O)CCC1)[C@@H]1C[C@@H]2COCS[C@@H]2C1 | 3.6 |
| O=S(=O)(/C=C/C1(O)CCC1)[C@@H]1C[C@H]2COCS[C@@H]2C1 | 1.0 |
| O=S(=O)(/C=C/C1(O)CCC1)[C@@H]1C[C@@H]2COCS[C@H]2C1 | 0.8 |
| O=S(=O)(/C=C/C1(O)CCC1)[C@@H]1C[C@H]2COCS[C@H]2C1 | 0.0 |

C7H9NO5 (±0.2 kcal/mol)

| isomer | ΔH relative to the lowest isomer listed (kcal/mol) |
| --- | --- |
| COC(=O)CC(=O)/C=C\C[N+](=O)[O-] | 0.4 |
| COC(=O)CC(=O)/C=C/C[N+](=O)[O-] | 0.0 |

C4H5F3O3 (±0.2 kcal/mol)

| isomer | ΔH relative to the lowest isomer listed (kcal/mol) |
| --- | --- |
| O/C=C(/O)COC(F)(F)F | 4.2 |
| O/C=C(\O)COC(F)(F)F | 0.0 |